**Proton affinities, computed (gas phase, 298.15 K, ±0.5 kcal/mol)**

2-dimethylphosphorylfuran, CP(C)(=O)c1ccco1:

ion formed: atom, proton affinity (kcal/mol)
CP(C)(=[OH+])c1ccco1: O, 220.1

CP(C)c1ccc(CC#N)o1:

C[PH+](C)c1ccc(CC#N)o1: P, 221.6
CP(C)c1ccc(CC#[NH+])o1: N, 189.4

CP(C)c1ccc(CCl)o1:

C[PH+](C)c1ccc(CCl)o1: P, 223.8

CP(C)c1ccc(F)o1:

C[PH+](C)c1ccc(F)o1: P, 221.8